Geometry, computed (gas phase, Å, at the energy minimum):

CC(=O)c1cnccc1C(=O)O, C8H7NO3

Rotational constants (GHz): 1.136, 1.037, 0.598

19
CC(=O)c1cnccc1C(=O)O
C -1.771 -1.740 -0.730
C -0.276 -1.598 -0.789
O 0.460 -2.509 -1.090
C 0.296 -0.211 -0.625
C 0.777 0.422 -1.771
N 1.298 1.648 -1.788
C 1.370 2.298 -0.624
C 0.942 1.759 0.581
C 0.391 0.481 0.583
C -0.045 -0.174 1.844
O -0.454 -1.304 1.913
O 0.068 0.629 2.916
H -2.031 -2.784 -0.579
H -2.203 -1.124 0.052
H -2.175 -1.406 -1.688
H 0.737 -0.098 -2.720
H 1.798 3.290 -0.658
H 1.042 2.313 1.500
H -0.224 0.108 3.674

CC(=O)c1cnccc1C(C)C, C10H13NO

Rotational constants (GHz): 1.092, 0.952, 0.568

25
CC(=O)c1cnccc1C(C)C
C -1.765 0.418 -2.868
C -1.088 0.731 -1.554
O -0.808 1.880 -1.271
C -0.797 -0.400 -0.622
C -1.573 -1.559 -0.727
N -1.471 -2.625 0.064
C -0.529 -2.562 1.007
C 0.314 -1.475 1.184
C 0.201 -0.349 0.371
C 1.118 0.835 0.585
C 0.502 1.785 1.613
C 2.523 0.420 1.016
H -1.305 -0.434 -3.365
H -2.815 0.178 -2.699
H -1.708 1.300 -3.498
H -2.337 -1.625 -1.490
H -0.441 -3.428 1.651
H 1.062 -1.516 1.961
H 1.195 1.374 -0.357
H 0.379 1.278 2.571
H -0.467 2.144 1.277
H 1.154 2.645 1.765
H 2.949 -0.322 0.343
H 2.535 0.013 2.027
H 3.173 1.295 1.015

CC(=O)c1cnccc1Cl, C7H6ClNO

Rotational constants (GHz): 1.472, 1.175, 0.679

16
CC(=O)c1cnccc1Cl
C 1.386 0.748 2.035
C 0.884 1.224 0.697
O 1.107 2.353 0.315
C 0.031 0.334 -0.162
C -0.959 0.975 -0.920
N -1.823 0.362 -1.722
C -1.717 -0.967 -1.816
C -0.770 -1.714 -1.133
C 0.113 -1.050 -0.292
Cl 1.323 -1.990 0.507
H 1.480 1.616 2.681
H 0.731 0.004 2.481
H 2.369 0.297 1.911
H -1.033 2.051 -0.847
H -2.418 -1.459 -2.477
H -0.706 -2.784 -1.257

CC(=O)c1cnccc1N(C)C, C9H12N2O

Rotational constants (GHz): 1.097, 1.051, 0.572

24
CC(=O)c1cnccc1N(C)C
C 0.674 -3.031 -0.845
C -0.143 -1.796 -0.532
O -1.327 -1.909 -0.268
C 0.511 -0.466 -0.632
C 1.580 -0.344 -1.527
N 2.112 0.791 -1.966
C 1.535 1.906 -1.498
C 0.501 1.933 -0.585
C -0.023 0.728 -0.073
N -0.964 0.747 0.909
C -1.045 -0.295 1.916
C -1.598 1.996 1.272
H 1.665 -2.991 -0.397
H 0.796 -3.134 -1.923
H 0.128 -3.894 -0.479
H 2.012 -1.245 -1.944
H 1.947 2.840 -1.860
H 0.143 2.887 -0.233
H -0.151 -0.913 1.890
H -1.911 -0.938 1.770
H -1.098 0.180 2.896
H -2.497 1.768 1.840
H -0.951 2.632 1.886
H -1.894 2.546 0.382

CC(=O)c1cnccc1S(C)(=O)=O, C8H9NO3S

Rotational constants (GHz): 0.935, 0.760, 0.500

22
CC(=O)c1cnccc1S(C)(=O)=O
C -2.063 1.716 0.996
C -0.645 1.486 0.576
O 0.049 2.337 0.064
C -0.067 0.121 0.849
C 0.168 -0.272 2.165
N 0.741 -1.426 2.513
C 1.091 -2.258 1.533
C 0.887 -1.983 0.184
C 0.306 -0.772 -0.155
S -0.070 -0.454 -1.865
C 1.200 0.646 -2.394
O 0.085 -1.692 -2.567
O -1.323 0.243 -1.885
H -2.192 1.468 2.050
H -2.339 2.750 0.813
H -2.701 1.047 0.419
H -0.110 0.384 2.981
H 1.545 -3.191 1.838
H 1.146 -2.695 -0.586
H 2.155 0.136 -2.310
H 1.161 1.543 -1.783
H 0.975 0.867 -3.436

CC(C)(C)c1ccncc1C#N, C10H12N2

Rotational constants (GHz): 1.251, 0.939, 0.608

24
CC(C)(C)c1ccncc1C#N
C 0.154 -0.938 1.985
C 0.445 -0.726 0.500
C 1.947 -0.453 0.350
C 0.061 -2.014 -0.241
C -0.351 0.446 -0.061
C -1.221 1.196 0.726
C -1.932 2.262 0.186
N -1.849 2.647 -1.088
C -1.025 1.943 -1.856
C -0.268 0.857 -1.405
C 0.565 0.224 -2.386
N 1.219 -0.248 -3.218
H 0.741 -1.783 2.339
H -0.897 -1.165 2.165
H 0.431 -0.068 2.581
H 2.249 -0.351 -0.689
H 2.507 -1.285 0.780
H 2.226 0.455 0.885
H 0.298 -1.970 -1.301
H 0.612 -2.852 0.189
H -1.004 -2.216 -0.131
H -1.358 0.963 1.770
H -2.603 2.835 0.813
H -0.948 2.242 -2.893